Calculated bond strengths (gas phase, 298.15 K, some bonds left out, from a machine-learned potential, ±0.02 eV)

CC(=O)Nc1ccc2ccc(OC(C)=O)nc2c1:

bond,radicals formed,bond dissociation enthalpy (eV)
C-C,methyl radical ([CH3]) + CC(=O)Oc1ccc2ccc(N[C]=O)cc2n1,3.822
C-N,acetyl radical (C[C]=O) + CC(=O)Oc1ccc2ccc([NH])cc2n1,3.589
C-N,CC([NH])=O + CC(=O)Oc1ccc2cc[c]cc2n1,4.779
C-O,CC(=O)Nc1ccc2cc[c]nc2c1 + CC([O])=O,4.242
C-O,CC(=O)Nc1ccc2ccc([O])nc2c1 + acetyl radical (C[C]=O),3.476
C-C,CC(=O)Nc1ccc2ccc(O[C]=O)nc2c1 + methyl radical ([CH3]),3.981
C-H,[CH2]C(=O)Nc1ccc2ccc(OC(C)=O)nc2c1 + hydrogen atom ([H]),4.248
N-H,CC(=O)[N]c1ccc2ccc(OC(C)=O)nc2c1 + hydrogen atom ([H]),4.186
C-H,CC(=O)Nc1c[c]c2ccc(OC(C)=O)nc2c1 + hydrogen atom ([H]),4.901
C-H,CC(=O)Nc1ccc2[c]cc(OC(C)=O)nc2c1 + hydrogen atom ([H]),4.908
C-H,CC(=O)Nc1ccc2c[c]c(OC(C)=O)nc2c1 + hydrogen atom ([H]),4.961
C-H,[CH2]C(=O)Oc1ccc2ccc(NC(C)=O)cc2n1 + hydrogen atom ([H]),4.275
C-H,CC(=O)Nc1[c]c2nc(OC(C)=O)ccc2cc1 + hydrogen atom ([H]),5.012

CS(=O)c1cnc[nH]1:

bond,radicals formed,bond dissociation enthalpy (eV)
C-S,methyl radical ([CH3]) + O=[S]c1cnc[nH]1,2.194
C-S,C[S]=O + [c]1cnc[nH]1,3.145
C-H,[CH2]S(=O)c1cnc[nH]1 + hydrogen atom ([H]),4.464
C-H,CS(=O)c1[c]nc[nH]1 + hydrogen atom ([H]),5.103
C-H,CS(=O)c1cn[c][nH]1 + hydrogen atom ([H]),5.091
N-H,CS(=O)C1=CN=C[N]1 + hydrogen atom ([H]),4.174

ON=CCCF:

bond,radicals formed,bond dissociation enthalpy (eV)
N-O,hydroxyl radical ([OH]) + [N]=CCCF,2.684
C-C,[CH]=NO + [CH2]CF,4.222
C-C,[CH2]C=NO + [CH2]F,3.344
C-F,[CH2]CC=NO + fluorine atom ([F]),4.896
O-H,[O]N=CCCF + hydrogen atom ([H]),3.662
C-H,ON=[C]CCF + hydrogen atom ([H]),4.519
C-H,ON=C[CH]CF + hydrogen atom ([H]),3.751
C-H,ON=CC[CH]F + hydrogen atom ([H]),4.333